# Calculated electron affinities of radicals (gas phase, 298.15 K, machine-learned potential, ±0.02 eV)

| radical | anion | electron affinity (eV) |
| --- | --- | --- |
| C#CCC=N[CH]C(C)=O | C#CCC=N[CH-]C(C)=O | 1.985 |
| C#CCC=NCC([CH2])=O | C#CCC=NCC([CH2-])=O | 2.115 |
| C#CCC=N[CH]C(=O)O | C#CCC=N[CH-]C(=O)O | 2.147 |
| [C]#CCC=NCC=C | [C-]#CCC=NCC=C | 3.107 |
| [C]#CCC=NCC(C)=O | [C-]#CCC=NCC(C)=O | 3.356 |
| [C]#CCC=NCC(=O)O | [C-]#CCC=NCC(=O)O | 3.508 |
| C#CCC=NCC([O])=O | C#CCC=NCC(=O)[O-] | 3.719 |